Computed geometry (isolated molecules, Å, at the energy minimum)

C[C@@H](c1cncc(Br)c1)[C@H]1CCc2ccccc2C1, C17H18BrN:

37
C[C@@H](c1cncc(Br)c1)[C@H]1CCc2ccccc2C1 C17H18BrN
C 1.94 -0.94 -1.79
C 0.99 -0.60 -0.64
C 1.32 -1.42 0.58
C 0.37 -2.26 1.16
N 0.58 -3.02 2.24
C 1.78 -2.95 2.81
C 2.79 -2.13 2.32
Br 4.47 -2.09 3.19
C 2.57 -1.36 1.19
C 1.00 0.91 -0.30
C 0.68 1.79 -1.51
C -0.69 1.46 -2.09
C -1.76 1.30 -1.03
C -3.10 1.24 -1.42
C -4.11 1.06 -0.49
C -3.78 0.92 0.86
C -2.46 0.97 1.25
C -1.43 1.16 0.32
C -0.00 1.25 0.79
H 1.64 -0.45 -2.71
H 1.95 -2.02 -1.96
H 2.96 -0.63 -1.56
H -0.02 -0.87 -0.94
H -0.62 -2.33 0.72
H 1.95 -3.56 3.69
H 3.35 -0.72 0.80
H 2.01 1.16 0.05
H 0.69 2.83 -1.18
H 1.45 1.70 -2.28
H -0.99 2.23 -2.80
H -0.63 0.53 -2.67
H -3.34 1.34 -2.47
H -5.14 1.02 -0.81
H -4.56 0.77 1.59
H -2.20 0.85 2.29
H 0.13 0.60 1.66
H 0.20 2.27 1.14

Rotational constants (GHz): 0.664, 0.138, 0.126

C[C@@H](c1cncc2ccc3c(c12)CCS3)[C@@H]1CCCCO1, C18H21NOS:

42
C[C@@H](c1cncc2ccc3c(c12)CCS3)[C@@H]1CCCCO1 C18H21NOS
C -0.65 -1.63 2.31
C -0.17 -0.83 1.10
C -0.92 0.48 0.97
C -0.87 1.33 2.06
N -1.48 2.54 2.17
C -2.21 2.90 1.14
C -2.37 2.14 -0.03
C -3.23 2.63 -1.05
C -3.41 1.92 -2.20
C -2.70 0.72 -2.37
C -1.84 0.21 -1.42
C -1.68 0.90 -0.17
C -1.23 -1.11 -1.87
C -1.36 -1.17 -3.39
S -2.87 -0.26 -3.81
C 1.34 -0.60 1.16
C 1.89 0.28 0.05
C 3.41 0.38 0.15
C 4.02 -1.01 0.20
C 3.35 -1.83 1.29
O 1.94 -1.88 1.11
H -1.72 -1.82 2.25
H -0.12 -2.59 2.35
H -0.45 -1.11 3.25
H -0.34 -1.45 0.23
H -0.29 1.04 2.92
H -2.73 3.85 1.22
H -3.73 3.57 -0.89
H -4.06 2.28 -2.99
H -1.77 -1.94 -1.41
H -0.18 -1.21 -1.60
H -1.43 -2.19 -3.76
H -0.52 -0.67 -3.86
H 1.60 -0.13 2.13
H 1.62 -0.16 -0.91
H 1.43 1.27 0.10
H 3.82 0.95 -0.68
H 3.67 0.92 1.07
H 5.09 -0.97 0.39
H 3.87 -1.52 -0.76
H 3.69 -2.86 1.29
H 3.57 -1.39 2.28

Rotational constants (GHz): 0.415, 0.209, 0.163

C[C@@H](c1cncc2ccc3c(c12)CCS3)[C@H]1CCCCO1, C18H21NOS:

42
C[C@@H](c1cncc2ccc3c(c12)CCS3)[C@H]1CCCCO1 C18H21NOS
C 2.11 1.27 1.58
C 0.96 0.60 0.83
C 1.41 0.03 -0.51
C 2.53 -0.76 -0.49
N 3.14 -1.32 -1.56
C 2.62 -1.03 -2.73
C 1.47 -0.23 -2.91
C 1.02 0.04 -4.23
C -0.10 0.79 -4.44
C -0.82 1.24 -3.32
C -0.42 1.01 -2.01
C 0.79 0.29 -1.77
C -1.39 1.60 -1.01
C -2.72 1.78 -1.74
S -2.31 2.16 -3.47
C 0.30 -0.49 1.67
C -0.19 -0.02 3.03
C -0.91 -1.15 3.76
C -2.00 -1.74 2.87
C -1.41 -2.11 1.52
O -0.79 -0.99 0.91
H 2.82 0.54 1.97
H 2.65 1.94 0.91
H 1.74 1.86 2.42
H 0.21 1.37 0.66
H 3.01 -0.99 0.46
H 3.12 -1.44 -3.61
H 1.58 -0.37 -5.06
H -0.46 1.00 -5.44
H -1.54 0.95 -0.15
H -1.02 2.57 -0.66
H -3.30 0.86 -1.72
H -3.32 2.59 -1.33
H 1.02 -1.30 1.82
H 0.64 0.34 3.63
H -0.88 0.82 2.88
H -0.18 -1.93 4.00
H -1.32 -0.80 4.70
H -2.44 -2.63 3.33
H -2.79 -1.01 2.72
H -0.67 -2.91 1.64
H -2.18 -2.45 0.83

Rotational constants (GHz): 0.404, 0.225, 0.170

C[C@@H](c1cnccn1)C(C)(C)[C@H](N)C(C)(C)C, C14H25N3:

42
C[C@@H](c1cnccn1)C(C)(C)[C@H](N)C(C)(C)C C14H25N3
C -0.55 -2.97 1.15
C -0.75 -1.48 0.84
C -0.60 -0.65 2.10
C 0.37 -0.93 3.07
N 0.52 -0.22 4.18
C -0.32 0.81 4.33
C -1.30 1.09 3.39
N -1.44 0.38 2.27
C 0.14 -0.95 -0.34
C 1.59 -0.82 0.12
C 0.11 -1.99 -1.47
C -0.52 0.39 -0.81
N -1.79 0.03 -1.45
C 0.31 1.45 -1.62
C 0.96 0.90 -2.89
C -0.66 2.56 -2.04
C 1.38 2.12 -0.75
H -1.10 -3.23 2.05
H 0.49 -3.23 1.31
H -0.93 -3.58 0.34
H -1.78 -1.34 0.51
H 1.04 -1.77 2.94
H -0.22 1.40 5.23
H -1.98 1.92 3.53
H 1.92 -1.77 0.56
H 2.25 -0.62 -0.71
H 1.72 -0.04 0.87
H -0.91 -2.30 -1.70
H 0.67 -2.88 -1.18
H 0.56 -1.60 -2.37
H -0.80 0.92 0.10
H -1.64 -0.23 -2.42
H -2.42 0.82 -1.45
H 1.76 0.19 -2.67
H 1.40 1.73 -3.46
H 0.24 0.41 -3.54
H -1.38 2.23 -2.78
H -0.09 3.39 -2.48
H -1.20 2.95 -1.17
H 2.24 1.49 -0.56
H 1.74 3.02 -1.25
H 0.96 2.42 0.21

Rotational constants (GHz): 0.706, 0.348, 0.295